# Enthalpies of isomers (calculated, gas phase, 298.15 K, from a machine-learned potential, ±0.9 kJ/mol)

## C10H19FO2

isomer: relative enthalpy (kJ/mol)
CO[C@]1(CF)CCO[C@@H]1C(C)(C)C: 0.0
CO[C@]1(CF)CCO[C@H]1C(C)(C)C: 0.4

## C8H10O4

CC(=O)O[C@H]1C[C@H]1/C=C/C(=O)O: 0.0
CC(=O)O[C@H]1C[C@@H]1/C=C/C(=O)O: 5.2
CC(=O)O[C@H]1C[C@@H]1/C=C\C(=O)O: 5.6
CC(=O)O[C@H]1C[C@H]1/C=C\C(=O)O: 7.1